**Bond strengths of O=[N+]([O-])CC#CCCO (calculated, isolated molecules, 298.15 K, ±2 kJ/mol)**

bond	radicals formed	bond dissociation enthalpy (kJ/mol)
C-C	[C]#CC[N+](=O)[O-] + [CH2]CO	541.9
C-C	[CH2][N+](=O)[O-] + [C]#CCCO	509.2
O-H	[O]CCC#CC[N+](=O)[O-] + [H] (hydrogen atom)	450.6
C-H	O=[N+]([O-])CC#CC[CH]O + [H] (hydrogen atom)	412.4
C-O	[CH2]CC#CC[N+](=O)[O-] + [OH] (hydroxyl radical)	407.8
C-H	O=[N+]([O-])CC#C[CH]CO + [H] (hydrogen atom)	381.4
C-H	O=[N+]([O-])[CH]C#CCCO + [H] (hydrogen atom)	361.9
C-C	[CH2]C#CC[N+](=O)[O-] + [CH2]O	328.7
C-N	O=[N+][O-] + [CH2]C#CCCO	197.1